Calculated forces (hartree/bohr, ±0.00018) and positions (bohr), distorted molecules. Atoms in the order of the SMILES, hydrogens last

COC/C=C/[S@@](C)=O

Energy above the relaxed shape: 0.0067 hartree

18
forces, positions
C -0.0091 0.0449 0.0327 2.947 -5.064 2.010
O 0.0101 -0.0206 0.0104 1.376 -3.093 0.956
C -0.0113 0.0213 0.0090 2.877 -1.106 0.102
C -0.0169 -0.0095 -0.0049 1.230 0.906 -1.020
C 0.0152 0.0188 -0.0087 -1.280 0.671 -1.258
S 0.0256 0.0078 -0.0063 -3.040 3.055 -2.884
C -0.0121 -0.0033 -0.0011 -4.956 3.924 -0.251
O -0.0167 -0.0129 0.0054 -1.206 5.169 -3.406
H -0.0067 -0.0105 -0.0008 1.720 -6.487 2.744
H -0.0119 -0.0065 -0.0166 4.086 -4.290 3.652
H 0.0173 -0.0153 -0.0220 4.228 -5.708 0.647
H 0.0023 -0.0060 -0.0019 3.897 -0.198 1.681
H 0.0079 -0.0026 -0.0069 4.241 -1.746 -1.274
H 0.0048 0.0047 -0.0015 2.078 2.609 -1.736
H -0.0087 -0.0177 0.0070 -2.333 -0.928 -0.711
H 0.0041 -0.0038 0.0030 -6.223 5.437 -0.881
H 0.0014 0.0032 0.0050 -3.721 4.527 1.254
H 0.0048 0.0080 -0.0018 -6.070 2.249 0.308

C=CC(=O)C(=O)OC(C)=O

Energy above the relaxed shape: 0.0057 hartree

16
forces, positions
C 0.0005 -0.0015 0.0008 4.549 0.591 -4.191
C 0.0294 -0.0603 0.0287 2.205 1.337 -3.636
C 0.0009 -0.0014 0.0004 0.661 -0.140 -1.850
O -0.0003 -0.0001 0.0003 1.279 -2.122 -0.892
C 0.0007 -0.0006 0.0003 -2.001 0.901 -1.343
O -0.0002 0.0004 -0.0004 -3.133 2.130 -2.851
O 0.0000 0.0003 -0.0001 -3.124 0.033 0.821
C -0.0006 -0.0008 0.0000 -1.665 0.132 2.984
C 0.0002 0.0002 0.0002 -2.638 -1.657 4.929
O 0.0005 0.0004 0.0000 0.083 1.552 3.160
H 0.0002 0.0001 -0.0001 5.312 -1.108 -3.351
H -0.0002 0.0001 0.0000 5.726 1.655 -5.474
H -0.0310 0.0630 -0.0298 1.436 2.885 -4.367
H 0.0001 0.0000 0.0000 -4.671 -1.439 5.131
H -0.0001 0.0000 -0.0001 -1.688 -1.312 6.711
H 0.0000 0.0000 -0.0001 -2.264 -3.575 4.288